Computed tautomers (gas phase, 298.15 K, ±2 kJ/mol)

tautomer A: tautomer B | ΔH (A to B) (kJ/mol) | ΔG (A to B) (kJ/mol)
- S=CCc1cccc(-c2cccs2)c1: SC=Cc1cccc(-c2cccs2)c1 | -14.5 | -16.6
- S=C1C=CC=C(C=CCCl)C1: Sc1cccc(C=CCCl)c1 | -90.4 | -91.5
- S=C1C=CC=C(C=Cc2ccc(Cl)cc2)C1: Sc1cccc(C=Cc2ccc(Cl)cc2)c1 | -88.4 | -90.4
- C#CCCc1cccc(OC(=C)O)c1: C#CCCc1cccc(OC(C)=O)c1 | -103.1 | -106.9
- C#Cc1cccc(CC=C(N)O)c1: C#Cc1cccc(CCC(N)=O)c1 | -101.3 | -101.2
- C#Cc1cccc(CCC(=N)O)c1: C#Cc1cccc(CCC(N)=O)c1 | -50.5 | -51.8
- C#Cc1cccc(CC=CO)c1: C#Cc1cccc(CCC=O)c1 | -37.2 | -36.4
- C#Cc1cccc(CC=[N+]([O-])O)c1: C#Cc1cccc(CC[N+](=O)[O-])c1 | -49.3 | -48.3
- C=Cc1cccc(CC=C(O)OC)c1: C=Cc1cccc(CCC(=O)OC)c1 | -108.5 | -107.3
- C=Cc1cccc(CCC(=C)O)c1: C=Cc1cccc(CCC(C)=O)c1 | -48.9 | -50.3
- C=Cc1cccc(CC=C(C)O)c1: C=Cc1cccc(CCC(C)=O)c1 | -45.5 | -45.9
- C=Cc1cccc(CCNC(=C)O)c1: C=Cc1cccc(CCNC(C)=O)c1 | -105.0 | -108.4
- C=Cc1cccc(CCN=C(C)O)c1: C=Cc1cccc(CCNC(C)=O)c1 | -51.7 | -55.2
- C=Cc1cccc(CC=[N+]([O-])O)c1: C=Cc1cccc(CC[N+](=O)[O-])c1 | -49.3 | -48.0
- C=C(O)CCc1cccc(Br)c1: CC(=O)CCc1cccc(Br)c1 | -48.5 | -50.5
- CC(O)=CCc1cccc(Br)c1: CC(=O)CCc1cccc(Br)c1 | -50.1 | -49.9